# Calculated conformers of C[C@@H](O)/C=C/C#N (isolated molecules, atoms numbered as in the SMILES, hydrogens last, ±0.4 kJ/mol)

conformer,shape,energy above the lowest (kJ/mol)
1,C1-C2-O3-H12 -168°; C1-C2-C4-C5 -111°,0.00
2,C1-C2-O3-H12 -56°; C1-C2-C4-C5 -120°,0.08
3,C1-C2-O3-H12 64°; C1-C2-C4-C5 4°,5.69
4,C1-C2-O3-H12 -49°; C1-C2-C4-C5 112°,6.17
5,C1-C2-O3-H12 49°; C1-C2-C4-C5 118°,7.20

14
C[C@@H](O)/C=C/C#N conformer 1, 0.00 kJ/mol
C -1.459 -0.934 0.819
C -0.128 -0.957 0.088
O -0.412 -1.201 -1.278
C 0.614 0.330 0.300
C 0.826 1.229 -0.665
C 1.518 2.454 -0.415
N 2.077 3.452 -0.228
H -1.957 -1.894 0.707
H -2.091 -0.156 0.395
H -1.313 -0.730 1.878
H 0.483 -1.770 0.494
H 0.409 -1.409 -1.729
H 0.969 0.525 1.305
H 0.464 1.062 -1.670

14
C[C@@H](O)/C=C/C#N conformer 2, 0.08 kJ/mol
C 1.575 0.920 0.343
C 0.737 -0.013 -0.519
O 1.016 -1.373 -0.237
C -0.720 0.219 -0.291
C -1.559 -0.719 0.156
C -2.943 -0.439 0.375
N -4.067 -0.228 0.561
H 2.635 0.775 0.137
H 1.388 0.715 1.396
H 1.332 1.962 0.138
H 0.944 0.198 -1.576
H 1.957 -1.516 -0.349
H -1.084 1.218 -0.499
H -1.211 -1.719 0.366

14
C[C@@H](O)/C=C/C#N conformer 3, 5.69 kJ/mol
C -0.985 -0.367 -1.308
C 0.150 -0.956 -0.495
O 1.314 -1.155 -1.291
C 0.523 -0.170 0.728
C -0.105 0.929 1.161
C 0.328 1.632 2.328
N 0.667 2.215 3.270
H -1.156 -0.989 -2.183
H -0.741 0.642 -1.644
H -1.907 -0.324 -0.729
H -0.126 -1.961 -0.172
H 1.620 -0.293 -1.587
H 1.387 -0.537 1.268
H -0.969 1.333 0.653

14
C[C@@H](O)/C=C/C#N conformer 4, 6.17 kJ/mol
C -1.594 0.499 -0.662
C -0.332 -0.346 -0.714
O 0.270 -0.296 -2.001
C 0.694 0.171 0.241
C 1.074 -0.493 1.335
C 2.021 0.047 2.261
N 2.783 0.472 3.024
H -2.322 0.133 -1.387
H -1.361 1.536 -0.899
H -2.048 0.456 0.327
H -0.572 -1.381 -0.451
H -0.407 -0.471 -2.657
H 1.116 1.143 0.014
H 0.677 -1.471 1.568